Deprotonation enthalpies (calculated, gas phase, 298.15 K, from a machine-learned potential, ±0.02 eV):

C#Cc1cc(C(C)C)nc(CC)n1

ion formed: atom | deprotonation enthalpy (eV)
- [C-]#Cc1cc(C(C)C)nc(CC)n1: C | 15.734

C#Cc1cc(C=C)nc(N(C)C)n1

- [C-]#Cc1cc(C=C)nc(N(C)C)n1: C | 15.767

C#Cc1cc(C=O)nc(C)n1

- [C-]#Cc1cc(C=O)nc(C)n1: C | 15.506

C#Cc1cc(CC)nc(C(=O)O)n1

- C#Cc1cc(CC)nc(C(=O)[O-])n1: O | 14.727
- [C-]#Cc1cc(CC)nc(C(=O)O)n1: C | 15.219

C#Cc1cc(CN)nc(C(C)C)n1

- [C-]#Cc1cc(CN)nc(C(C)C)n1: C | 15.629
- C#Cc1cc(C[NH-])nc(C(C)C)n1: N | 16.455